# Deprotonation enthalpies (computed, isolated molecules, 298.15 K, ±2 kJ/mol)

## NCCOC(=O)NCc1ccccc1

| ion formed | atom | deprotonation enthalpy (kJ/mol) |
| --- | --- | --- |
| NCCOC(=O)[N-]Cc1ccccc1 | N | 1479 |
| [NH-]CCOC(=O)NCc1ccccc1 | N | 1603 |

## CSC1COC(=O)C1

| ion formed | atom | deprotonation enthalpy (kJ/mol) |
| --- | --- | --- |
| CSC1[CH-]C(=O)OC1 | C | 1491 |

## CN(CCN)C(=O)CS(C)(=O)=O

| ion formed | atom | deprotonation enthalpy (kJ/mol) |
| --- | --- | --- |
| CN(CCN)C(=O)[CH-]S(C)(=O)=O | C | 1457 |
| [CH2-]S(=O)(=O)CC(=O)N(C)CCN | C | 1518 |
| CN(CC[NH-])C(=O)CS(C)(=O)=O | N | 1582 |

## COc1ccccc1C(C)=O

| ion formed | atom | deprotonation enthalpy (kJ/mol) |
| --- | --- | --- |
| [CH2-]C(=O)c1ccccc1OC | C | 1522 |

## COc1ccc2cc(N)oc2c1

| ion formed | atom | deprotonation enthalpy (kJ/mol) |
| --- | --- | --- |
| COc1ccc2cc([NH-])oc2c1 | N | 1476 |

## COC(=O)c1cc(C(=O)OC)nc(S(C)(=O)=O)c1

| ion formed | atom | deprotonation enthalpy (kJ/mol) |
| --- | --- | --- |
| [CH2-]S(=O)(=O)c1cc(C(=O)OC)cc(C(=O)OC)n1 | C | 1497 |

## CCC(=O)S(C)=O

| ion formed | atom | deprotonation enthalpy (kJ/mol) |
| --- | --- | --- |
| C[CH-]C(=O)S(C)=O | C | 1449 |
| [CH2-]S(=O)C(=O)CC | C | 1532 |